# Calculated reaction energies (isolated molecules, 298.15 K, ±0.5 to 1 kcal/mol)

reaction: type, reaction enthalpy (kcal/mol), ΔG (kcal/mol)
- CC(C)c1nccc(Br)n1 + ClCl ⇌ CC(C)(Cl)c1nccc(Br)n1 + Cl: chlorination of a saturated carbon, -29.6, -28.4
- CC(C)c1nccc(Br)n1 + C ⇌ CCC + Cc1nccc(Br)n1: exchange of groups with methane, 4.3, 1.9
- CC(C)c1nccc(Br)n1 + O[N+](=O)[O-] ⇌ CC(C)c1nc(Br)cc([N+](=O)[O-])n1 + O: nitration of the aromatic ring with nitric acid, -25.9, -24.5
- CC(C)c1nccc(Br)n1 + Cl ⇌ CC(C)c1nccc(Cl)n1 + Br: exchange of bromine for chlorine, 0.5, 0.5
- CCc1ccc2c(c1)NC(Br)C2 ⇌ CCc1ccc2cc[nH]c2c1 + Br: loss of hydrogen bromide, 3.6, -7.3
- CCc1ccc2c(c1)NC(Br)C2 + ClCl ⇌ ClCCc1ccc2c(c1)NC(Br)C2 + Cl: chlorination of a saturated carbon, -29.0, -28.4
- CCc1ccc2c(c1)NC(Br)C2 + C ⇌ CC + Cc1ccc2c(c1)NC(Br)C2: exchange of groups with methane, 2.7, 1.3
- CCc1ccc2c(c1)NC(Br)C2 + Cl ⇌ CCc1ccc2c(c1)NC(Cl)C2 + Br: exchange of bromine for chlorine, 2.2, 2.1
- O=C(O)OCc1ccccc1 + ClCl ⇌ O=C(O)OCc1ccc(Cl)cc1 + Cl: chlorination of the aromatic ring, -29.4, -28.8
- O=C(O)OCc1ccccc1 + O[N+](=O)[O-] ⇌ O=C(O)OCc1ccccc1[N+](=O)[O-] + O: nitration of the aromatic ring with nitric acid, -27.9, -26.0
- O=C(O)OCc1ccccc1 + O ⇌ O=C(O)O + OCc1ccccc1: hydrolysis of the C(=O)-O bond, 4.1, 2.8
- O=C(O)OCc1ccccc1 + CO ⇌ COC(=O)OCc1ccccc1 + O: esterification with methanol, -4.6, -3.4
- COc1ccnc(N(C)C)c1 + O[N+](=O)[O-] ⇌ COc1ccnc(N(C)C)c1[N+](=O)[O-] + O: nitration of the aromatic ring with nitric acid, -21.1, -19.5
- COc1ccnc(N(C)C)c1 + O[N+](=O)[O-] ⇌ COc1cc(N(C)C)nc([N+](=O)[O-])c1 + O: nitration of the aromatic ring with nitric acid, -31.0, -29.8
- COc1ccnc(N(C)C)c1 + ClCl ⇌ CN(C)c1cc(OCCl)ccn1 + Cl: chlorination of a saturated carbon, -29.9, -29.2
- COc1ccnc(N(C)C)c1 + ClCl ⇌ COc1ccnc(N(C)CCl)c1 + Cl: chlorination of a saturated carbon, -33.3, -32.1
- CC(=O)OC=CCO + BrBr ⇌ CC(=O)OC(Br)C(Br)CO: addition of bromine to the C=C bond, -28.3, -15.5
- CC(=O)OC=CCO + Br ⇌ CC(=O)OC(Br)CCO: addition of hydrogen bromide to the C=C bond, -18.3, -6.4
- CC(=O)OC=CCO + Br ⇌ CC(=O)OCC(Br)CO: addition of hydrogen bromide to the C=C bond, -20.1, -7.9
- CC(=O)OC=CCO + ClCl ⇌ O=C(CCl)OC=CCO + Cl: chlorination of a saturated carbon, -22.4, -21.5
- NC(O)C(=O)OCF + ClCl ⇌ NC(O)(Cl)C(=O)OCF + Cl: chlorination of a saturated carbon, -32.8, -32.1
- NC(O)C(=O)OCF + O ⇌ NC(O)C(=O)O + OCF: hydrolysis of the C(=O)-O bond, -1.8, -2.4
- NC(O)C(=O)OCF + ClCl ⇌ NC(O)C(=O)OC(F)Cl + Cl: chlorination of a saturated carbon, -28.0, -27.4
- NC(O)C(=O)OCF ⇌ NC(=O)C(=O)OCF + [H][H]: loss of hydrogen from the alcohol, 4.9, -3.7
- CCCNCOC + C ⇌ CCC + CNCOC: exchange of groups with methane, 4.4, 3.1
- CCCNCOC + ClCl ⇌ CCCNC(Cl)OC + Cl: chlorination of a saturated carbon, -36.4, -36.1
- CCCNCOC + ClCl ⇌ COCNCCCCl + Cl: chlorination of a saturated carbon, -29.0, -28.4
- c1nncc2sncc12 + ClCl ⇌ Clc1nsc2cnncc12 + Cl: chlorination of the aromatic ring, -28.3, -27.9
- c1nncc2sncc12 + O[N+](=O)[O-] ⇌ O=[N+]([O-])c1nncc2sncc12 + O: nitration of the aromatic ring with nitric acid, -24.2, -22.8
- c1nncc2sncc12 + O[N+](=O)[O-] ⇌ O=[N+]([O-])c1nncc2cnsc12 + O: nitration of the aromatic ring with nitric acid, -26.5, -25.0
- c1nncc2sncc12 + ClCl ⇌ Clc1nncc2sncc12 + Cl: chlorination of the aromatic ring, -29.5, -29.0
- CC(C)C=CC=Nc1cccs1 + O[N+](=O)[O-] ⇌ CC(C)C=CC=Nc1ccc([N+](=O)[O-])s1 + O: nitration of the aromatic ring with nitric acid, -27.6, -25.9
- CC(C)C=CC=Nc1cccs1 + Br ⇌ CC(C)C(Br)CC=Nc1cccs1: addition of hydrogen bromide to the C=C bond, -13.5, -2.1
- CC(C)C=CC=Nc1cccs1 + Br ⇌ CC(C)CC(Br)C=Nc1cccs1: addition of hydrogen bromide to the C=C bond, -12.3, -1.0
- CC(C)C=CC=Nc1cccs1 + [H][H] ⇌ CC(C)CCC=Nc1cccs1: hydrogenation of the C=C bond, -25.0, -16.2
- CN(C)CNc1cccc(-c2ccccc2)c1 + O[N+](=O)[O-] ⇌ CN(C)CNc1cccc(-c2ccc([N+](=O)[O-])cc2)c1 + O: nitration of the aromatic ring with nitric acid, -31.5, -30.1
- CN(C)CNc1cccc(-c2ccccc2)c1 + O[N+](=O)[O-] ⇌ CN(C)CNc1ccc([N+](=O)[O-])c(-c2ccccc2)c1 + O: nitration of the aromatic ring with nitric acid, -28.2, -26.7
- CN(C)CNc1cccc(-c2ccccc2)c1 + ClCl ⇌ CN(C)CNc1cc(Cl)cc(-c2ccccc2)c1 + Cl: chlorination of the aromatic ring, -30.1, -29.7
- CN(C)CNc1cccc(-c2ccccc2)c1 + ClCl ⇌ CN(C)CNc1cccc(-c2ccccc2Cl)c1 + Cl: chlorination of the aromatic ring, -27.8, -27.0
- CC(=O)NCC(C)C(C)C + ClCl ⇌ CC(=O)NCC(C)(Cl)C(C)C + Cl: chlorination of a saturated carbon, -33.8, -33.0
- CC(=O)NCC(C)C(C)C + ClCl ⇌ CC(=O)NCC(C)C(C)CCl + Cl: chlorination of a saturated carbon, -28.6, -28.0
- CC(=O)NCC(C)C(C)C + C ⇌ CC + CC(C)C(C)CNC=O: exchange of groups with methane, 9.2, 8.8
- CC(=O)NCC(C)C(C)C + C ⇌ CC(=O)NCC(C)C + CCC: exchange of groups with methane, 3.0, 0.5
- CSc1ncnnc1C + OO ⇌ Cc1nncnc1S(C)=O + O: oxidation of the sulfur atom with hydrogen peroxide, -41.2, -40.0
- CSc1ncnnc1C + O[N+](=O)[O-] ⇌ CSc1nc([N+](=O)[O-])nnc1C + O: nitration of the aromatic ring with nitric acid, -23.0, -21.8
- CSc1ncnnc1C + ClCl ⇌ CSc1nc(Cl)nnc1C + Cl: chlorination of the aromatic ring, -28.9, -28.4
- CSc1ncnnc1C + ClCl ⇌ CSc1ncnnc1CCl + Cl: chlorination of a saturated carbon, -24.3, -23.8